Calculated enthalpies of isomers (isolated molecules, 298.15 K):

C9H13FN4O3S (±1.2 kJ/mol):

| isomer | ΔH relative to the lowest isomer listed (kJ/mol) |
| --- | --- |
| CNNc1ncc(/C(F)=N/OCCOC(C)=O)s1 | 6.2 |
| CNNc1ncc(/C(F)=N\OCCOC(C)=O)s1 | 0.0 |

C15H18O2 (±1.1 kJ/mol):

| isomer | ΔH relative to the lowest isomer listed (kJ/mol) |
| --- | --- |
| O=C(O)[C@H]1CCC[C@H]2CCc3ccccc3[C@H]21 | 10.8 |
| O=C(O)[C@H]1CCC[C@H]2CCc3ccccc3[C@@H]21 | 5.5 |
| O=C(O)[C@H]1CCC[C@@H]2CCc3ccccc3[C@H]21 | 2.2 |
| O=C(O)[C@H]1CCC[C@@H]2CCc3ccccc3[C@@H]21 | 0.0 |

C5H8O5 (±1.9 kJ/mol):

| isomer | ΔH relative to the lowest isomer listed (kJ/mol) |
| --- | --- |
| O=C(O)CC(O)(O)[C@H]1CO1 | 95.0 |
| COC(=O)[C@H](O)[C@@H](O)C=O | 91.3 |
| CC(=O)OCC(=O)C(O)O | 51.5 |
| CC(=O)OCC(O)(O)C=O | 51.4 |
| CC(=O)O[C@H](O)[C@@H](O)C=O | 49.6 |
| O=C[C@H](O)[C@H](O)CC(=O)O | 33.3 |
| O=CC(O)(O)CCC(=O)O | 8.3 |
| O=C(O)CCC(=O)C(O)O | 0.0 |

C15H18O3 (±3 kJ/mol):

| isomer | ΔH relative to the lowest isomer listed (kJ/mol) |
| --- | --- |
| C#C[C@H]1OCCC[C@H]1COc1ccccc1OC | 344.4 |
| COCC(C)(C)c1occc1Oc1ccccc1 | 205.4 |
| O=C(O[C@H]1CC[C@@H]2COCC[C@@H]21)c1ccccc1 | 33.9 |
| COC(=O)[C@H]1C[C@@H](Cc2ccccc2)CCC1=O | 12.4 |
| COC(=O)[C@H]1CCC(=O)[C@H](Cc2ccccc2)C1 | 6.1 |
| O=C(O)[C@]12CCC[C@H]1CC[C@H]2Oc1ccccc1 | 0.0 |

C8H15NO2 (±2 kJ/mol):

| isomer | ΔH relative to the lowest isomer listed (kJ/mol) |
| --- | --- |
| COC(=O)C/C=C/CN(C)C | 146.3 |
| CN(C)[C@H]1CCC[C@@H](C=O)O1 | 139.7 |
| O=C(CCCO)NCC1CC1 | 108.6 |
| COC(=O)C1(C)CCNCC1 | 37.2 |
| CCC[C@H](CC=O)NC(C)=O | 20.0 |
| COC(=O)N1CCC(C)CC1 | 0.0 |

C13H20O2 (±1 kJ/mol):

| isomer | ΔH relative to the lowest isomer listed (kJ/mol) |
| --- | --- |
| C=C[C@H](OC/C=C/CC(C)=O)C1CCC1 | 1.6 |
| C=C[C@H](OC/C=C\CC(C)=O)C1CCC1 | 0.0 |

C11H13FN2O2 (±3 kJ/mol):

| isomer | ΔH relative to the lowest isomer listed (kJ/mol) |
| --- | --- |
| CN(/C=C/c1ccc([N+](=O)[O-])cc1)CCF | 434.3 |
| CN(C)/C=N/OC(=O)Cc1ccc(F)cc1 | 267.5 |
| CO/C(CC(N)=O)=N/Cc1ccc(F)cc1 | 103.7 |
| CC(=O)NCNC(=O)Cc1ccc(F)cc1 | 0.0 |

C12H15NO3 (±3 kJ/mol):

| isomer | ΔH relative to the lowest isomer listed (kJ/mol) |
| --- | --- |
| CC(C)C[C@H](C=O)c1ccc([N+](=O)[O-])cc1 | 393.1 |
| C/N=C(/Cc1ccc(OC)cc1)OC(C)=O | 175.3 |
| CC(=O)N[C@H](CC=O)COc1ccccc1 | 139.7 |
| CC(=O)NC[C@H](CC=O)Oc1ccccc1 | 137.4 |
| Nc1ccc([C@H](CC=O)CCC(=O)O)cc1 | 75.6 |
| Nc1ccc(C[C@H](CC=O)CC(=O)O)cc1 | 72.0 |
| CC(=O)N[C@H](CCc1ccccc1)C(=O)O | 13.4 |
| CC(=O)N[C@H](Cc1ccc(C)cc1)C(=O)O | 0.0 |